Computed enthalpies of homolysis (isolated molecules, 298.15 K, from a machine-learned potential, ±0.5 kcal/mol):

**C#Cc1cccc(NC(C)=O)c1**

bond: radicals formed, enthalpy of homolysis (kcal/mol)
C-C: [C]#C + CC(=O)Nc1c[c]ccc1, 139.6
C-N: C#Cc1c[c]ccc1 + CC([NH])=O, 109.7
C-N: C#Cc1cccc([NH])c1 + acetyl radical (C[C]=O), 83.4
C-C: C#Cc1cccc(N[C]=O)c1 + methyl radical ([CH3]), 88.1
C-H: [C]#Cc1cccc(NC(C)=O)c1 + hydrogen atom ([H]), 130.6
C-H: C#Cc1[c]ccc(NC(C)=O)c1 + hydrogen atom ([H]), 114.7
C-H: C#Cc1c[c]cc(NC(C)=O)c1 + hydrogen atom ([H]), 112.9
C-H: C#Cc1cc[c]c(NC(C)=O)c1 + hydrogen atom ([H]), 113.6
N-H: C#Cc1cccc([N]C(C)=O)c1 + hydrogen atom ([H]), 97.0
C-H: C#Cc1cccc(NC([CH2])=O)c1 + hydrogen atom ([H]), 98.0
C-H: C#Cc1[c]c(NC(C)=O)ccc1 + hydrogen atom ([H]), 114.3

**NCNc1cccc(CO)c1**

C-N: amino radical ([NH2]) + [CH2]Nc1cccc(CO)c1, 79.9
C-N: [CH2]N + [NH]c1cccc(CO)c1, 69.0
C-N: [NH]CN + OCc1c[c]ccc1, 100.2
C-C: NCNc1c[c]ccc1 + [CH2]O, 98.8
C-O: [CH2]c1cccc(NCN)c1 + hydroxyl radical ([OH]), 81.2
N-H: [NH]CNc1cccc(CO)c1 + hydrogen atom ([H]), 101.6
C-H: N[CH]Nc1cccc(CO)c1 + hydrogen atom ([H]), 90.6
N-H: NC[N]c1cccc(CO)c1 + hydrogen atom ([H]), 88.7
C-H: NCNc1[c]ccc(CO)c1 + hydrogen atom ([H]), 112.3
C-H: NCNc1c[c]cc(CO)c1 + hydrogen atom ([H]), 112.3
C-H: NCNc1cc[c]c(CO)c1 + hydrogen atom ([H]), 114.5
C-H: NCNc1cccc([CH]O)c1 + hydrogen atom ([H]), 83.5
O-H: NCNc1cccc(C[O])c1 + hydrogen atom ([H]), 105.1
C-H: NCNc1[c]c(CO)ccc1 + hydrogen atom ([H]), 112.1

**c1ccc2c(c1)CCC(CCONc1ncn[nH]1)C2**

C-C: [CH]1CCc2ccccc2C1 + [CH2]CONc1ncn[nH]1, 90.0
C-C: [CH2]C1CCc2ccccc2C1 + [CH2]ONc1ncn[nH]1, 90.3
C-O: [CH2]CC1CCc2ccccc2C1 + [O]Nc1ncn[nH]1, 57.3
N-O: [O]CCC1CCc2ccccc2C1 + [NH]c1ncn[nH]1, 43.0
C-N: [NH]OCCC1CCc2ccccc2C1 + [c]1ncn[nH]1, 92.9
C-H: [c]1ccc2c(c1)CCC(CCONc1ncn[nH]1)C2 + hydrogen atom ([H]), 113.2
C-H: [c]1ccc2c(c1)CC(CCONc1ncn[nH]1)CC2 + hydrogen atom ([H]), 113.3
C-H: [c]1cccc2c1CC(CCONc1ncn[nH]1)CC2 + hydrogen atom ([H]), 112.5
C-H: [c]1cccc2c1CCC(CCONc1ncn[nH]1)C2 + hydrogen atom ([H]), 112.4
C-H: [CH]1CC(CCONc2ncn[nH]2)Cc2ccccc21 + hydrogen atom ([H]), 85.3
C-H: [CH]1Cc2ccccc2CC1CCONc1ncn[nH]1 + hydrogen atom ([H]), 98.5
C-H: c1ccc2c(c1)CC[C](CCONc1ncn[nH]1)C2 + hydrogen atom ([H]), 97.2
C-H: [CH](CONc1ncn[nH]1)C1CCc2ccccc2C1 + hydrogen atom ([H]), 97.6
C-H: [CH](CC1CCc2ccccc2C1)ONc1ncn[nH]1 + hydrogen atom ([H]), 96.8
N-H: c1ccc2c(c1)CCC(CCO[N]c1ncn[nH]1)C2 + hydrogen atom ([H]), 78.5
C-H: [c]1n[nH]c(NOCCC2CCc3ccccc3C2)n1 + hydrogen atom ([H]), 118.3
N-H: C1=N[N]C(NOCCC2CCc3ccccc3C2)=N1 + hydrogen atom ([H]), 96.0
C-H: [CH]1c2ccccc2CCC1CCONc1ncn[nH]1 + hydrogen atom ([H]), 85.6

**C#Cc1cnc(N)cn1**

C-C: [C]#C + Nc1cn[c]cn1, 135.4
C-N: C#Cc1cn[c]cn1 + amino radical ([NH2]), 106.3
C-H: [C]#Cc1cnc(N)cn1 + hydrogen atom ([H]), 129.8
C-H: C#Cc1[c]nc(N)cn1 + hydrogen atom ([H]), 108.4
N-H: C#Cc1cnc([NH])cn1 + hydrogen atom ([H]), 94.0
C-H: C#Cc1cnc(N)[c]n1 + hydrogen atom ([H]), 105.6

**O=CC(=O)CC(=O)O**

C-C: formyl radical ([CH]=O) + O=[C]CC(=O)O, 73.5
C-C: O=[C]C=O + [CH2]C(=O)O, 77.6
C-C: [CH2]C(=O)C=O + O=[C]O, 83.4
C-O: O=[C]CC(=O)C=O + hydroxyl radical ([OH]), 109.6
C-H: O=[C]C(=O)CC(=O)O + hydrogen atom ([H]), 87.4
C-H: O=CC(=O)[CH]C(=O)O + hydrogen atom ([H]), 92.7
O-H: [O]C(=O)CC(=O)C=O + hydrogen atom ([H]), 111.6

**NC(=O)n1cnnn1**

C-N: amino radical ([NH2]) + O=[C]n1cnnn1, 109.0
C-N: N[C]=O + C1=NN=N[N]1, 100.7
N-H: [NH]C(=O)n1cnnn1 + hydrogen atom ([H]), 118.2
C-H: NC(=O)n1[c]nnn1 + hydrogen atom ([H]), 122.6